# Geometry (computed, gas phase, Å, at the energy minimum)

25
C9H12N2O2
H -0.7109 3.0107 1.2301
C -0.6760 -0.7373 -0.6238
H 1.4858 0.1214 1.9461
C -0.7652 0.3931 -1.6461
H -1.6036 1.0535 -1.4185
C -1.1464 0.9452 1.1805
C 1.1476 0.3097 0.9234
H 0.1374 1.0044 -1.6906
C -0.2831 -0.2458 0.7864
H -2.8001 -0.8734 -0.2228
C -1.9887 -1.5107 -0.5711
H -2.2425 -1.8841 -1.5626
C 2.2329 -0.1903 -0.0232
O -2.3191 0.9562 1.4518
H -0.9329 -0.0193 -2.6400
H 0.1058 -1.4337 -0.9365
C 2.4937 -1.6140 0.1821
H 1.9605 -0.0320 -1.0653
H -1.9129 -2.3634 0.1029
N 2.6621 -2.7428 0.3664
H -0.4616 -1.0564 1.4914
H 3.1462 0.3735 0.1618
C 0.9815 1.8182 0.8423
O 1.8340 2.6388 0.6160
N -0.3447 2.0786 1.1194

Structure: CC(C)[C@@H]1C(=O)NC(=O)[C@@H]1CC#N

25
C9H12N2O2
N 0.5976 -0.1772 -2.3723
C -1.4522 0.4397 0.4551
C 1.3650 -0.9045 -1.4889
H 0.4150 -1.4404 0.3153
H -0.6837 -0.4650 2.2718
H 0.3438 1.5395 0.0445
O -1.0698 1.4032 -2.3610
C -0.2941 0.6984 -1.7707
O 2.2357 -1.6831 -1.7824
N 3.3093 1.9405 0.0341
C 2.1074 -0.2516 0.8144
H -2.3957 -0.7659 -1.0914
C -0.1072 0.5919 -0.2649
H -2.0303 1.3272 0.1910
H 0.7011 -0.2477 -3.3719
H -1.7215 -1.7125 0.2431
H -2.2105 0.3781 2.4787
C 2.8035 0.9646 0.3927
C -1.2511 0.4165 1.9648
H -3.2087 -0.8093 0.4679
C 0.9024 -0.5482 -0.0813
H 2.8047 -1.0873 0.7671
H 1.7891 -0.1264 1.8483
C -2.2325 -0.7831 -0.0140
H -0.7173 1.3026 2.3100

Structure: CC(C)[C@@H]1C(=O)NC(=O)[C@H]1CC#N

21
C7H12OSi
H 2.9779 3.9238 -0.9486
Si 2.5315 3.4394 -2.2706
C 1.4183 1.9863 -2.0216
H -3.0943 -4.1686 2.1133
O -1.8896 -2.6447 2.6316
H -0.1851 -0.1247 -1.4252
H -3.1997 -2.7589 1.0316
H -0.6769 -1.1063 3.0590
C 1.1112 1.5012 -0.8017
H 0.4066 0.4147 1.5299
H -1.3384 -1.7331 0.1130
C -1.1228 -1.6182 2.2170
H 1.5296 1.9767 0.0819
C 0.2467 0.3671 -0.5595
H -1.7903 -3.8436 0.9455
H 0.9809 1.4837 -2.8811
H 3.7145 3.0755 -3.0782
C -0.8922 -1.2200 0.9536
C -2.5272 -3.3927 1.6117
C -0.0353 -0.0912 0.6765
H 1.8345 4.5337 -2.9781

Structure: CO/C=C/C=C/C=C/[SiH3]